**Calculated conformers (isolated molecules, atoms numbered as in the SMILES, hydrogens last, machine-learned potential, ±0.4 kJ/mol)**

C=C[C@@H](N)S/C=C\C(F)F

| conformer | shape | ΔE (kJ/mol) |
| --- | --- | --- |
| 1 | C1-C2-C3-N4 1°; C2-C3-N4-H15 64°; C2-C3-S5-C6 -62°; C3-S5-C6-C7 -149°; C6-C7-C8-F9 -102° | 0.00 |
| 2 | C1-C2-C3-N4 5°; C2-C3-N4-H15 -178°; C2-C3-S5-C6 168°; C3-S5-C6-C7 147°; C6-C7-C8-F9 -139° | 2.04 |
| 3 | C1-C2-C3-N4 -8°; C2-C3-N4-H15 -180°; C2-C3-S5-C6 -62°; C3-S5-C6-C7 174°; C6-C7-C8-F9 117° | 3.57 |
| 4 | C1-C2-C3-N4 -9°; C2-C3-N4-H15 179°; C2-C3-S5-C6 -64°; C3-S5-C6-C7 -166°; C6-C7-C8-F9 133° | 3.78 |
| 5 | C1-C2-C3-N4 127°; C2-C3-N4-H15 56°; C2-C3-S5-C6 64°; C3-S5-C6-C7 -178°; C6-C7-C8-F9 127° | 6.10 |

N[C@@H]1[C@@H](N)CCS[C@@H]1F

| conformer | shape | ΔE (kJ/mol) |
| --- | --- | --- |
| 1 | H10-N1-C2-C3 77°; C2-C3-N4-H14 -171°; N1 on C2 equatorial; N4 on C3 equatorial; F9 on C8 axial | 0.00 |
| 2 | H10-N1-C2-C3 75°; C2-C3-N4-H14 -45°; N1 on C2 equatorial; N4 on C3 equatorial; F9 on C8 axial | 1.57 |
| 3 | H10-N1-C2-C3 -60°; C2-C3-N4-H14 -63°; N1 on C2 equatorial; N4 on C3 equatorial; F9 on C8 axial | 7.02 |
| 4 | H10-N1-C2-C3 -164°; C2-C3-N4-H14 77°; N1 on C2 equatorial; N4 on C3 equatorial; F9 on C8 axial | 10.90 |
| 5 | H10-N1-C2-C3 -175°; C2-C3-N4-H14 -53° | 33.24 |

N[C@@H]1[C@H](F)SCC[C@@H]1N

| conformer | shape | ΔE (kJ/mol) |
| --- | --- | --- |
| 1 | H10-N1-C2-C3 52°; C7-C8-N9-H19 -80°; N1 on C2 equatorial; F4 on C3 axial; N9 on C8 axial | 0.00 |
| 2 | H10-N1-C2-C3 43°; C7-C8-N9-H19 -79°; N1 on C2 axial; F4 on C3 equatorial; N9 on C8 equatorial | 1.86 |
| 3 | H10-N1-C2-C3 43°; C7-C8-N9-H19 174°; N1 on C2 equatorial; F4 on C3 axial; N9 on C8 axial | 6.54 |
| 4 | H10-N1-C2-C3 -53°; C7-C8-N9-H19 -64°; N1 on C2 equatorial; F4 on C3 axial; N9 on C8 axial | 9.71 |
| 5 | H10-N1-C2-C3 178°; C7-C8-N9-H19 51°; N1 on C2 axial; F4 on C3 equatorial; N9 on C8 equatorial | 14.45 |

CSCC[C@@H](Cl)CC(C)=O

| conformer | shape | ΔE (kJ/mol) |
| --- | --- | --- |
| 1 | C1-S2-C3-C4 61°; S2-C3-C4-C5 55°; C3-C4-C5-Cl6 64°; C4-C5-C7-C8 71°; C5-C7-C8-C9 -172° | 0.00 |
| 2 | C1-S2-C3-C4 61°; S2-C3-C4-C5 57°; C3-C4-C5-Cl6 65°; C4-C5-C7-C8 71°; C5-C7-C8-C9 -176° | 0.05 |
| 3 | C1-S2-C3-C4 -159°; S2-C3-C4-C5 86°; C3-C4-C5-Cl6 175°; C4-C5-C7-C8 82°; C5-C7-C8-C9 -167° | 4.77 |
| 4 | C1-S2-C3-C4 177°; S2-C3-C4-C5 -91°; C3-C4-C5-Cl6 -67°; C4-C5-C7-C8 66°; C5-C7-C8-C9 -167° | 7.05 |
| 5 | C1-S2-C3-C4 73°; S2-C3-C4-C5 177°; C3-C4-C5-Cl6 63°; C4-C5-C7-C8 173°; C5-C7-C8-C9 128° | 7.93 |